# Calculated electron affinities of radicals (gas phase, 298.15 K, ±0.5 kcal/mol)

radical	anion	electron affinity (kcal/mol)
[CH2]C(=O)ON1CCC(C(=O)O)C1	[CH2-]C(=O)ON1CCC(C(=O)O)C1	43.5
CC(=O)ON1CC[C](C(=O)O)C1	CC(=O)ON1CC[C-](C(=O)O)C1	45.7
[CH2]C(=O)OCOC(=O)c1cccc(N(C)C)c1	[CH2-]C(=O)OCOC(=O)c1cccc(N(C)C)c1	49.8
CC(=O)ON1CCC(C([O])=O)C1	CC(=O)ON1CCC(C(=O)[O-])C1	85.3